# Conformers (computed, gas phase, atoms numbered as in the SMILES, hydrogens last, ±0.4 kJ/mol)

## OOCCCCl

| conformer | shape | ΔE (kJ/mol) |
| --- | --- | --- |
| 1 | H7-O1-O2-C3 121°; O1-O2-C3-C4 66°; O2-C3-C4-C5 58°; C3-C4-C5-Cl6 66° | 0.00 |
| 2 | H7-O1-O2-C3 110°; O1-O2-C3-C4 179°; O2-C3-C4-C5 61°; C3-C4-C5-Cl6 63° | 2.88 |
| 3 | H7-O1-O2-C3 -139°; O1-O2-C3-C4 71°; O2-C3-C4-C5 59°; C3-C4-C5-Cl6 66° | 3.22 |
| 4 | H7-O1-O2-C3 -102°; O1-O2-C3-C4 67°; O2-C3-C4-C5 52°; C3-C4-C5-Cl6 -84° | 3.79 |
| 5 | H7-O1-O2-C3 115°; O1-O2-C3-C4 173°; O2-C3-C4-C5 -65°; C3-C4-C5-Cl6 -67° | 4.26 |

## OOCCc1cccs1

| conformer | shape | ΔE (kJ/mol) |
| --- | --- | --- |
| 1 | H10-O1-O2-C3 -117°; O1-O2-C3-C4 64°; O2-C3-C4-C5 51°; C3-C4-C5-C6 81° | 0.00 |
| 2 | H10-O1-O2-C3 -117°; O1-O2-C3-C4 -67°; O2-C3-C4-C5 -178°; C3-C4-C5-C6 -96° | 0.33 |
| 3 | H10-O1-O2-C3 -129°; O1-O2-C3-C4 72°; O2-C3-C4-C5 177°; C3-C4-C5-C6 -95° | 1.86 |
| 4 | H10-O1-O2-C3 -111°; O1-O2-C3-C4 -176°; O2-C3-C4-C5 180°; C3-C4-C5-C6 -96° | 2.65 |
| 5 | H10-O1-O2-C3 -112°; O1-O2-C3-C4 180°; O2-C3-C4-C5 -68°; C3-C4-C5-C6 87° | 3.20 |

## C#CCCCOS(C)(=O)=O

| conformer | shape | ΔE (kJ/mol) |
| --- | --- | --- |
| 1 | C2-C3-C4-C5 -58°; C3-C4-C5-O6 -55°; C4-C5-O6-S7 -69°; C5-O6-S7-C8 -155° | 0.00 |
| 2 | C2-C3-C4-C5 -62°; C3-C4-C5-O6 -64°; C4-C5-O6-S7 180°; C5-O6-S7-C8 177° | 3.45 |
| 3 | C2-C3-C4-C5 178°; C3-C4-C5-O6 63°; C4-C5-O6-S7 -176°; C5-O6-S7-C8 -177° | 4.65 |
| 4 | C2-C3-C4-C5 62°; C3-C4-C5-O6 -175°; C4-C5-O6-S7 -72°; C5-O6-S7-C8 -153° | 5.52 |
| 5 | C2-C3-C4-C5 -63°; C3-C4-C5-O6 -180°; C4-C5-O6-S7 175°; C5-O6-S7-C8 -180° | 6.21 |

## CC(=O)NCCOS(C)(=O)=O

| conformer | shape | ΔE (kJ/mol) |
| --- | --- | --- |
| 1 | C1-C2-N4-C5 -167°; C2-N4-C5-C6 72°; N4-C5-C6-O7 72°; C5-C6-O7-S8 -81°; C6-O7-S8-C9 -150°; hydrogen bond N4-H···O11 2.26 Å | 0.00 |
| 2 | C1-C2-N4-C5 -171°; C2-N4-C5-C6 73°; N4-C5-C6-O7 71°; C5-C6-O7-S8 -82°; C6-O7-S8-C9 -149°; hydrogen bond N4-H···O11 2.28 Å | 0.82 |
| 3 | C1-C2-N4-C5 -177°; C2-N4-C5-C6 77°; N4-C5-C6-O7 52°; C5-C6-O7-S8 58°; C6-O7-S8-C9 159° | 1.52 |
| 4 | C1-C2-N4-C5 168°; C2-N4-C5-C6 -71°; N4-C5-C6-O7 -67°; C5-C6-O7-S8 114°; C6-O7-S8-C9 86° | 4.92 |
| 5 | C1-C2-N4-C5 -178°; C2-N4-C5-C6 -167°; N4-C5-C6-O7 -68°; C5-C6-O7-S8 114°; C6-O7-S8-C9 178°; hydrogen bond N4-H···O11 2.05 Å | 6.92 |

## C[C@@H](Br)OS(C)(=O)=O

| conformer | shape | ΔE (kJ/mol) |
| --- | --- | --- |
| 1 | C1-C2-O4-S5 152°; C2-O4-S5-C6 97° | 0.00 |
| 2 | C1-C2-O4-S5 -63°; C2-O4-S5-C6 -102° | 14.51 |
| 3 | C1-C2-O4-S5 -41°; C2-O4-S5-C6 -157° | 18.38 |

## C[C@@H](CCO)OS(C)(=O)=O

| conformer | shape | ΔE (kJ/mol) |
| --- | --- | --- |
| 1 | C1-C2-C3-C4 180°; C2-C3-C4-O5 58°; C3-C4-O5-H19 -91°; C1-C2-O6-S7 111°; C2-O6-S7-C8 -179°; hydrogen bond O5-H···O9 2.04 Å | 0.00 |
| 2 | C1-C2-C3-C4 -179°; C2-C3-C4-O5 56°; C3-C4-O5-H19 73°; C1-C2-O6-S7 95°; C2-O6-S7-C8 85° | 8.19 |
| 3 | C1-C2-C3-C4 -66°; C2-C3-C4-O5 -56°; C3-C4-O5-H19 -60°; C1-C2-O6-S7 133°; C2-O6-S7-C8 176° | 17.02 |
| 4 | C1-C2-C3-C4 -175°; C2-C3-C4-O5 177°; C3-C4-O5-H19 70°; C1-C2-O6-S7 104°; C2-O6-S7-C8 -176° | 18.20 |
| 5 | C1-C2-C3-C4 57°; C2-C3-C4-O5 71°; C3-C4-O5-H19 -51°; C1-C2-O6-S7 71°; C2-O6-S7-C8 148° | 18.72 |